**Conformers of CS(=O)(=O)c1cnnn1/C=C\c1ccc(C#N)nn1 (computed, isolated molecules, atoms numbered as in the SMILES, hydrogens last, ±0.1 kcal/mol)**

| conformer | shape | relative energy (kcal/mol) |
| --- | --- | --- |
| 1 | C1-S2-C5-C6 -92°; N8-N9-C10-C11 55°; C10-C11-C12-C13 -135° | 0.00 |
| 2 | C1-S2-C5-C6 -107°; N8-N9-C10-C11 82°; C10-C11-C12-C13 -50° | 1.41 |
| 3 | C1-S2-C5-C6 -107°; N8-N9-C10-C11 53°; C10-C11-C12-C13 -32° | 1.77 |
| 4 | C1-S2-C5-C6 -104°; N8-N9-C10-C11 41°; C10-C11-C12-C13 27° | 1.80 |
| 5 | C1-S2-C5-C6 -21°; N8-N9-C10-C11 -46°; C10-C11-C12-C13 -33° | 3.38 |